Calculated geometry and vibrations (gas phase, Å, at the energy minimum)

**CC(C)[C@@H]1C[C@@H]2CCN(C(=O)Oc3ccon3)[C@H]2N(C=O)C1, C15H21N3O4**

43
CC(C)[C@@H]1C[C@@H]2CCN(C(=O)Oc3ccon3)[C@H]2N(C=O)C1
C 0.3316 3.5262 -3.1950
C 1.2778 2.3949 -2.7990
C 2.7197 2.8871 -2.8887
C 0.9520 1.8465 -1.4028
C 1.9135 0.7226 -0.9755
C 1.4544 0.1520 0.3501
C 2.1580 -1.0142 1.0231
C 1.1318 -1.3956 2.0944
N -0.1676 -1.1148 1.4398
C -1.2352 -1.9486 1.5103
O -2.1494 -1.9761 0.7266
O -1.1399 -2.7304 2.6299
C -2.1401 -3.6126 2.8966
C -3.5243 -3.5693 2.5818
C -3.9857 -4.6800 3.1997
O -2.9939 -5.3325 3.8248
N -1.8073 -4.6426 3.6267
C 0.0356 -0.3746 0.2077
N -0.8427 0.7339 -0.0764
C -1.8554 1.1784 0.7059
O -2.5473 2.1471 0.4522
C -0.5112 1.3808 -1.3359
H -0.6992 3.1932 -3.2958
H 0.3566 4.3214 -2.4473
H 0.6338 3.9567 -4.1492
H 1.1513 1.5731 -3.5134
H 3.4438 2.0858 -2.7549
H 2.9043 3.3385 -3.8629
H 2.9100 3.6481 -2.1287
H 1.0653 2.6682 -0.6848
H 2.9298 1.1067 -0.8936
H 1.9230 -0.0665 -1.7364
H 1.3989 0.9705 1.0771
H 2.3009 -1.8381 0.3209
H 3.1222 -0.7538 1.4541
H 1.2400 -0.7700 2.9802
H 1.1781 -2.4356 2.3989
H -4.0526 -2.8527 1.9868
H -4.9614 -5.1244 3.2777
H -0.0302 -1.0648 -0.6455
H -1.9897 0.5775 1.6114
H -1.1984 2.2146 -1.4380
H -0.7010 0.6735 -2.1529

Harmonic vibrations (cm^-1): 22, 24, 34, 45, 54, 76, 96, 103, 145, 150, 174, 212, 220, 229, 245, 261, 271, 318, 324, 342, 363, 380, 391, 399, 428, 444, 466, 484, 541, 552, 602, 621, 691, 697, 746, 774, 790, 796, 844, 856, 878, 887, 894, 910, 914, 926, 930, 946, 963, 972, 978, 986, 1013, 1017, 1041, 1072, 1078, 1092, 1119, 1142, 1146, 1166, 1169, 1178, 1188, 1201, 1207, 1232, 1247, 1266, 1281, 1291, 1310, 1314, 1315, 1334, 1353, 1363, 1372, 1377, 1381, 1387, 1402, 1408, 1420, 1424, 1426, 1433, 1462, 1490, 1493, 1497, 1498, 1501, 1503, 1508, 1513, 1526, 1532, 1623, 1734, 1801, 2966, 2989, 2996, 3003, 3010, 3020, 3030, 3034, 3047, 3050, 3065, 3092, 3102, 3107, 3122, 3122, 3124, 3152, 3153, 3277, 3322
Zero-point energy: 225.9 kcal/mol
Entropy at 298.15 K (vibrations below 60 cm^-1 counted as 60): 617.4 J/(mol K)
Rotational constants (GHz): 0.727, 0.127, 0.114

**CC(C)[C@@H]1C[C@H]2CCN(C(=O)Oc3ccon3)[C@@H]2N(C=O)C1, C15H21N3O4**

43
CC(C)[C@@H]1C[C@H]2CCN(C(=O)Oc3ccon3)[C@@H]2N(C=O)C1
C -0.5376 -4.0856 -1.0102
C 0.2910 -2.8421 -1.3201
C 1.3142 -3.1690 -2.4053
C 0.9870 -2.2799 -0.0657
C 0.0630 -2.1528 1.1646
C -0.9320 -1.0334 0.9261
C -1.9567 -0.6076 1.9638
C -2.4311 0.7224 1.3695
N -1.2158 1.2697 0.7287
C -0.9691 2.5986 0.8598
O -1.7745 3.4414 1.1582
O 0.3488 2.8441 0.5788
C 0.7773 4.1350 0.5798
C 0.1084 5.3231 0.1857
C 1.0826 6.2504 0.3208
O 2.2240 5.6910 0.7513
N 2.0228 4.3287 0.9178
C -0.1661 0.2630 0.6954
N 0.6377 0.1359 -0.4990
C 0.3619 0.6883 -1.7032
O 0.9462 0.4172 -2.7370
C 1.6366 -0.9153 -0.3499
H 0.0728 -4.8406 -0.5091
H -0.9154 -4.5244 -1.9331
H -1.3957 -3.8707 -0.3746
H -0.3775 -2.0750 -1.7223
H 1.8427 -2.2834 -2.7510
H 2.0434 -3.8936 -2.0360
H 0.8179 -3.6075 -3.2705
H 1.7954 -2.9723 0.1925
H -0.4378 -3.0964 1.3743
H 0.6689 -1.9124 2.0440
H -1.4758 -1.2346 -0.0033
H -2.7725 -1.3161 2.0892
H -1.4825 -0.4467 2.9343
H -3.2056 0.5622 0.6195
H -2.8014 1.4367 2.0992
H -0.9126 5.4482 -0.1136
H 1.1134 7.3128 0.1592
H 0.5346 0.4300 1.5240
H -0.4486 1.4252 -1.6581
H 2.2883 -0.6396 0.4840
H 2.2295 -0.9248 -1.2583

Harmonic vibrations (cm^-1): 24, 27, 41, 53, 58, 70, 83, 101, 143, 160, 188, 213, 224, 243, 268, 284, 317, 333, 343, 346, 364, 395, 402, 411, 429, 437, 471, 493, 520, 598, 602, 684, 689, 734, 741, 770, 779, 786, 800, 847, 885, 887, 897, 914, 915, 921, 934, 936, 959, 963, 975, 980, 1011, 1023, 1025, 1046, 1070, 1092, 1111, 1129, 1140, 1158, 1164, 1165, 1182, 1197, 1208, 1218, 1252, 1263, 1287, 1293, 1302, 1313, 1316, 1332, 1349, 1361, 1365, 1374, 1378, 1386, 1401, 1405, 1416, 1420, 1427, 1435, 1465, 1484, 1490, 1497, 1500, 1501, 1505, 1510, 1516, 1532, 1533, 1624, 1732, 1805, 2979, 3011, 3019, 3025, 3025, 3028, 3030, 3032, 3039, 3050, 3062, 3097, 3101, 3106, 3114, 3121, 3130, 3138, 3160, 3276, 3318
Zero-point energy: 226.2 kcal/mol
Entropy at 298.15 K (vibrations below 60 cm^-1 counted as 60): 612.6 J/(mol K)
Rotational constants (GHz): 0.556, 0.167, 0.143

**CC(C)[C@@H]1C[C@H]2CCN(C(=O)Oc3ccon3)[C@H]2N(C=O)C1, C15H21N3O4**

43
CC(C)[C@@H]1C[C@H]2CCN(C(=O)Oc3ccon3)[C@H]2N(C=O)C1
C 2.8322 -0.0250 -3.1592
C 2.7933 0.4900 -1.7227
C 3.9819 1.4140 -1.4735
C 1.4643 1.1984 -1.4195
C 1.3481 1.7156 0.0157
C 1.3070 0.5959 1.0610
C 0.7331 1.1057 2.3820
C -0.7769 1.0952 2.1464
N -0.9473 -0.0404 1.2351
C -2.0110 -0.8697 1.2388
O -2.0530 -1.9726 0.7523
O -3.0698 -0.2669 1.8750
C -4.2367 -0.9629 1.9359
C -4.8766 -1.7488 0.9423
C -6.0351 -2.0838 1.5517
O -6.0989 -1.5589 2.7865
N -4.9379 -0.8389 3.0296
C 0.3277 -0.5299 0.6864
N 0.2800 -0.8093 -0.7184
C 0.2571 -2.0937 -1.1742
O 0.2395 -2.4091 -2.3460
C 0.2506 0.3031 -1.6502
H 2.6515 0.7922 -3.8617
H 2.0932 -0.8038 -3.3376
H 3.8133 -0.4430 -3.3841
H 2.8859 -0.3730 -1.0562
H 3.8985 2.3167 -2.0828
H 4.9125 0.9162 -1.7443
H 4.0644 1.7190 -0.4311
H 1.3833 2.0524 -2.1005
H 0.4279 2.3029 0.0840
H 2.1627 2.3941 0.2683
H 2.3034 0.1730 1.1863
H 1.1038 2.0957 2.6419
H 0.9806 0.4222 3.1948
H -1.3473 0.9420 3.0575
H -1.1249 2.0166 1.6791
H -4.5118 -2.0245 -0.0268
H -6.8819 -2.6732 1.2496
H 0.5978 -1.4624 1.1878
H 0.2657 -2.8280 -0.3594
H 0.2152 -0.1232 -2.6473
H -0.6654 0.8805 -1.4923

Harmonic vibrations (cm^-1): 20, 30, 42, 48, 68, 70, 94, 108, 112, 172, 189, 210, 237, 242, 258, 263, 308, 315, 346, 349, 379, 387, 400, 412, 425, 438, 505, 522, 558, 601, 656, 687, 694, 717, 754, 770, 783, 785, 809, 851, 877, 885, 892, 902, 913, 925, 931, 945, 954, 960, 978, 982, 1010, 1021, 1030, 1047, 1069, 1075, 1079, 1111, 1127, 1157, 1162, 1170, 1181, 1198, 1212, 1227, 1235, 1263, 1289, 1294, 1313, 1320, 1322, 1334, 1347, 1359, 1362, 1370, 1380, 1386, 1399, 1407, 1410, 1413, 1428, 1445, 1465, 1477, 1489, 1494, 1500, 1505, 1508, 1513, 1514, 1535, 1540, 1625, 1746, 1796, 3012, 3021, 3024, 3026, 3027, 3030, 3036, 3045, 3056, 3060, 3080, 3092, 3097, 3104, 3114, 3115, 3125, 3135, 3154, 3275, 3314
Zero-point energy: 226.4 kcal/mol
Entropy at 298.15 K (vibrations below 60 cm^-1 counted as 60): 611.3 J/(mol K)
Rotational constants (GHz): 0.667, 0.147, 0.128

**COC(=O)C/C(=N/C[N+](=O)[O-])OC, C6H10N2O5**

23
COC(=O)C/C(=N/C[N+](=O)[O-])OC
C 1.0323 -2.4185 -3.1370
O 0.0270 -1.5935 -2.5309
C 0.4022 -1.0116 -1.3873
O 1.4844 -1.1538 -0.8794
C -0.7214 -0.1687 -0.8327
C -0.2836 0.7010 0.3072
N -0.1230 1.9460 0.0956
C 0.2774 2.7245 1.2231
N -0.8182 2.8692 2.2696
O -0.4913 3.4866 3.2704
O -1.9179 2.4003 2.0533
O -0.0758 0.1775 1.5249
C -0.3485 -1.2010 1.7733
H 1.9135 -1.8263 -3.3671
H 0.5806 -2.8057 -4.0419
H 1.3089 -3.2273 -2.4663
H -1.0882 0.4841 -1.6193
H -1.5398 -0.8304 -0.5479
H 0.4898 3.7461 0.9255
H 1.1192 2.3146 1.7776
H -0.0767 -1.3637 2.8099
H -1.4088 -1.4120 1.6453
H 0.2579 -1.8372 1.1341

Harmonic vibrations (cm^-1): 22, 31, 47, 60, 94, 130, 144, 150, 168, 211, 231, 269, 334, 351, 362, 427, 524, 574, 582, 612, 665, 740, 770, 842, 904, 922, 956, 1035, 1056, 1118, 1160, 1179, 1186, 1188, 1214, 1227, 1239, 1280, 1334, 1357, 1393, 1408, 1458, 1481, 1484, 1494, 1498, 1508, 1512, 1522, 1623, 1724, 1797, 3055, 3070, 3081, 3090, 3144, 3150, 3154, 3160, 3174, 3188
Zero-point energy: 111.3 kcal/mol
Entropy at 298.15 K (vibrations below 60 cm^-1 counted as 60): 499.5 J/(mol K)
Rotational constants (GHz): 2.162, 0.358, 0.343

**COC(=O)C/C(=N\C[N+](=O)[O-])OC, C6H10N2O5**

23
COC(=O)C/C(=N\C[N+](=O)[O-])OC
C 3.1177 1.3997 1.8792
O 2.1400 0.3548 1.7701
C 1.2286 0.5489 0.8132
O 1.2162 1.5017 0.0761
C 0.1976 -0.5553 0.8186
C -0.3696 -0.8124 -0.5519
N -1.2734 -0.1816 -1.1841
C -1.8671 0.9599 -0.5738
N -3.0708 0.5748 0.2665
O -4.0014 1.3615 0.2770
O -3.0088 -0.4594 0.9104
O 0.2260 -1.8732 -1.1033
C -0.2165 -2.2233 -2.4186
H 3.6624 1.5017 0.9450
H 3.7787 1.0936 2.6809
H 2.6328 2.3425 2.1165
H 0.6435 -1.4686 1.1996
H -0.6018 -0.2671 1.5008
H -2.2639 1.6339 -1.3232
H -1.2212 1.5157 0.1069
H 0.3732 -3.0895 -2.6953
H -1.2767 -2.4602 -2.4060
H -0.0455 -1.3981 -3.1046

Harmonic vibrations (cm^-1): 20, 35, 51, 69, 89, 121, 150, 173, 197, 218, 226, 280, 315, 361, 395, 433, 505, 558, 585, 625, 679, 752, 782, 869, 909, 930, 943, 1041, 1063, 1090, 1150, 1185, 1186, 1188, 1218, 1233, 1246, 1271, 1340, 1352, 1395, 1407, 1472, 1481, 1487, 1492, 1498, 1507, 1508, 1522, 1618, 1724, 1794, 3066, 3070, 3074, 3086, 3150, 3155, 3155, 3173, 3180, 3188
Zero-point energy: 111.5 kcal/mol
Entropy at 298.15 K (vibrations below 60 cm^-1 counted as 60): 497.2 J/(mol K)
Rotational constants (GHz): 0.980, 0.517, 0.390

**Nc1ccc([C@@H]2O[C@@H]2Oc2ccccc2)cc1, C14H13NO2**

30
Nc1ccc([C@@H]2O[C@@H]2Oc2ccccc2)cc1
N 0.7300 -1.3998 -4.9267
C 0.1725 -0.6877 -3.8633
C 0.9646 -0.2912 -2.7825
C 0.4047 0.3587 -1.6943
C -0.9615 0.6327 -1.6580
C -1.6024 1.3134 -0.5093
O -0.7587 2.0938 0.3707
C -1.3699 0.9272 0.8801
O -0.5610 -0.1588 1.1181
C 0.1105 -0.1598 2.3168
C 0.6646 -1.3778 2.6995
C 1.3666 -1.4640 3.8920
C 1.5153 -0.3431 4.7056
C 0.9631 0.8667 4.3085
C 0.2620 0.9729 3.1085
C -1.7473 0.2500 -2.7419
C -1.1939 -0.4085 -3.8313
H 0.2269 -1.3135 -5.7937
H 1.7149 -1.2416 -5.0581
H 2.0266 -0.4997 -2.7967
H 1.0287 0.6660 -0.8682
H -2.5514 1.7899 -0.7321
H -2.1087 1.1013 1.6563
H 0.5310 -2.2354 2.0563
H 1.7948 -2.4108 4.1893
H 2.0596 -0.4139 5.6358
H 1.0819 1.7448 4.9272
H -0.1341 1.9261 2.7912
H -2.8079 0.4682 -2.7386
H -1.8215 -0.7059 -4.6611

Harmonic vibrations (cm^-1): 30, 34, 42, 87, 105, 159, 189, 244, 281, 294, 350, 366, 402, 417, 419, 458, 511, 530, 556, 600, 619, 631, 647, 650, 704, 735, 761, 771, 826, 830, 838, 840, 848, 875, 909, 926, 953, 978, 981, 999, 1017, 1033, 1045, 1068, 1094, 1102, 1136, 1145, 1170, 1181, 1194, 1197, 1236, 1263, 1298, 1309, 1326, 1339, 1357, 1360, 1391, 1456, 1490, 1495, 1534, 1565, 1636, 1640, 1652, 1658, 1676, 3124, 3135, 3167, 3174, 3184, 3185, 3193, 3205, 3211, 3214, 3215, 3569, 3672
Zero-point energy: 151.1 kcal/mol
Entropy at 298.15 K (vibrations below 60 cm^-1 counted as 60): 496.6 J/(mol K)
Rotational constants (GHz): 1.103, 0.226, 0.201